Geometry and vibrations of COC(=O)c1cc(CCCc2cccc3ncccc23)cnn1, C18H17N3O2 (calculated, isolated molecules, Å, at the energy minimum)

Harmonic vibrations (cm^-1): 27, 50, 51, 58, 68, 76, 122, 130, 158, 171, 190, 208, 223, 235, 250, 308, 336, 350, 367, 414, 424, 447, 453, 466, 474, 490, 526, 535, 562, 569, 586, 667, 693, 706, 740, 757, 793, 805, 814, 818, 834, 850, 859, 895, 904, 929, 932, 965, 967, 977, 995, 998, 1013, 1023, 1039, 1049, 1060, 1087, 1096, 1112, 1146, 1163, 1171, 1186, 1188, 1213, 1221, 1228, 1238, 1259, 1266, 1273, 1288, 1331, 1350, 1374, 1384, 1394, 1399, 1419, 1432, 1444, 1459, 1480, 1488, 1496, 1497, 1499, 1506, 1508, 1543, 1583, 1618, 1641, 1642, 1658, 1769, 3027, 3034, 3043, 3063, 3068, 3076, 3090, 3149, 3163, 3167, 3169, 3182, 3191, 3196, 3210, 3211, 3213
Zero-point energy: 201.2 kcal/mol
Entropy at 298.15 K (vibrations below 60 cm^-1 counted as 60): 594.3 J/(mol K)
Rotational constants (GHz): 0.361, 0.309, 0.226

40
COC(=O)c1cc(CCCc2cccc3ncccc23)cnn1 C18H17N3O2
H -0.45 3.57 -2.00
C 2.00 0.34 1.33
H 0.98 -3.94 1.62
C -0.79 -2.71 1.76
N 1.60 1.07 -2.34
H 4.33 -2.48 -1.71
H -3.96 1.31 0.30
H -3.11 1.76 -1.85
C -0.14 2.53 -1.97
C 1.37 -1.30 -1.83
N 1.49 -1.97 1.50
H -2.83 0.02 -0.05
O 0.67 -2.28 -1.71
C -0.74 1.02 1.54
C -1.25 -1.42 1.75
C 0.23 1.98 1.42
H 2.33 2.44 1.18
H -2.74 0.90 2.31
C -0.34 -0.35 1.60
C 1.04 -0.68 1.49
H 2.99 -2.97 -0.64
C -2.90 1.09 0.17
C -0.53 0.25 -1.56
C 3.26 -2.62 -1.63
H -2.31 -1.23 1.85
H -1.46 -3.55 1.87
H -2.42 2.96 -0.79
H 3.03 0.06 1.23
C -2.20 1.40 1.50
N 1.10 2.31 -2.39
C -2.40 1.90 -1.03
H 2.91 -3.31 -2.38
C 0.60 -2.93 1.63
H -0.06 3.03 1.36
H -1.10 -0.61 -1.25
O 2.69 -1.32 -1.84
C 1.60 1.65 1.31
C -1.02 1.54 -1.52
H -2.28 2.47 1.70
C 0.80 0.08 -1.94